## Calculated heats of reaction (gas phase, 298.15 K, ±3 kJ/mol)

reaction	ΔH (kJ/mol)
CC(C)(CF)C(=O)O + CN (methylamine) → CNC(=O)C(C)(C)CF + O (water)	-31
CC(C)(CF)C(=O)O + ClCl (chlorine) → CC(C)(C(=O)O)C(F)Cl + Cl (hydrogen chloride)	-127
CC(C)(CF)C(F)(F)F + ClCl (chlorine) → CC(C)(C(F)Cl)C(F)(F)F + Cl (hydrogen chloride)	-120
CC(C)(CF)C(F)(F)F + C (methane) → CC(C)(C)CF + FC(F)F (fluoroform)	30
CC(C)(CF)C(N)=O + C (methane) → CC(C)CF + CC(N)=O (acetamide)	19
CC(C)(CF)C(N)=O + C (methane) → CC(C)(C)CF + NC=O (formamide)	31